Calculated bonds broken and formed (isolated molecules, 298.15 K, bond dissociation enthalpies in kJ/mol, ±2 kJ/mol):

ClCC(Cl)CCCc1ccccc1 + Br -> ClCC(Cl)CBr + CCc1ccccc1
Broken: C-C in ClCC(Cl)CCCc1ccccc1 378.8, Br-H in Br 364.7
Formed: C-Br in ClCC(Cl)CBr 291.0, C-H in CCc1ccccc1 425.8
ΔH = 743.5 - 716.8 = 26.7 kJ/mol

Clc1ccc(CCC(Cl)C2CC2)cc1 + Br -> Clc1ccc(CBr)cc1 + CC(Cl)C1CC1
Broken: C-C in Clc1ccc(CCC(Cl)C2CC2)cc1 329.5, Br-H in Br 364.7
Formed: C-Br in Clc1ccc(CBr)cc1 242.7, C-H in CC(Cl)C1CC1 426.0
ΔH = 694.2 - 668.7 = 25.5 kJ/mol

FC(F)(F)CCCCl + F -> FCCl + CCC(F)(F)F
Broken: C-C in FC(F)(F)CCCCl 373.1, F-H in F 570.3
Formed: C-F in FCCl 459.0, C-H in CCC(F)(F)F 430.3
ΔH = 943.4 - 889.3 = 54.1 kJ/mol

FC(F)CCC(Cl)Cl + C -> CCCC(F)F + ClCCl
Broken: C-C in FC(F)CCC(Cl)Cl 366.1, C-H in C 438.0
Formed: C-C in CCCC(F)F 375.5, C-H in ClCCl 400.8
ΔH = 804.1 - 776.3 = 27.8 kJ/mol